Bonds broken and formed (calculated, gas phase, 298.15 K, bond dissociation enthalpies in kcal/mol, from a machine-learned potential, ±0.5 kcal/mol):

NC(=O)c1ccc(N)nc1 + hydrogen sulfide (S) -> NC(=O)c1ccc(S)nc1 + ammonia (N)
Broken: C-N in NC(=O)c1ccc(N)nc1 106.7, S-H in hydrogen sulfide (S) 90.9
Formed: C-S in NC(=O)c1ccc(S)nc1 85.6, N-H in ammonia (N) 107.2
ΔH = 197.6 - 192.8 = 4.8 kcal/mol

NCc1ccc(Br)nc1 + hydrogen peroxide (OO) -> NCO + Oc1ccc(Br)nc1
Broken: C-C in NCc1ccc(Br)nc1 97.2, O-O in hydrogen peroxide (OO) 50.1
Formed: C-O in NCO 92.4, C-O in Oc1ccc(Br)nc1 111.1
ΔH = 147.3 - 203.5 = -56.2 kcal/mol